Geometry, computed (isolated molecules, Å, at the energy minimum)

33
C14H17NO
C 2.25 2.58 -0.15
C 2.76 0.51 1.19
C -0.19 -2.37 1.66
C -2.83 0.29 -1.72
C 0.90 2.01 -0.44
C -1.07 -0.36 -0.09
H -2.22 0.46 -3.72
H 4.02 2.18 1.09
H -3.63 0.03 -1.04
H -1.78 0.62 1.68
C -0.85 -1.25 2.15
H -1.01 -1.15 3.21
C 3.09 1.73 0.77
H 3.42 -0.03 1.85
H -1.75 1.63 -0.47
N 0.32 -3.34 2.53
H 2.79 2.74 -1.09
H -0.16 -3.40 3.41
C -3.01 0.20 -3.03
H 0.23 1.87 0.41
C -1.56 0.71 -1.04
C 0.56 1.59 -1.66
C -1.28 -0.26 1.28
H -0.25 -1.58 -1.65
C 0.02 -2.48 0.28
H -3.95 -0.13 -3.44
H 1.84 0.03 0.89
O -0.60 1.00 -2.05
C -0.42 -1.49 -0.58
H 0.44 -4.25 2.11
H 0.54 -3.35 -0.12
H 2.15 3.58 0.30
H 1.23 1.69 -2.50

Structure: C=CC/C=C/O[C@@H](C=C)c1ccc(N)cc1